**Tautomers, computed (isolated molecules, 298.15 K, ±2 kJ/mol)**

| tautomer A | tautomer B | ΔH (A to B) (kJ/mol) | ΔG (A to B) (kJ/mol) | B at equilibrium (%) |
| --- | --- | --- | --- | --- |
| FC(F)c1cccnc1S | FC(F)c1ccc[nH]c1=S | 1.0 | 2.5 | 27 |
| CC(C)c1ccc2cc(C(N)=O)oc2c1 | CC(C)c1ccc2cc(C(=N)O)oc2c1 | 48.9 | 51.6 | <1 |
| CC(=O)Nc1c[nH]c(N(C)C)n1 | CC(=O)Nc1cnc(N(C)C)[nH]1 | 10.6 | 11.2 | 1 |
| CC(=O)Nc1c[nH]c(N(C)C)n1 | CC(O)=Nc1cnc(N(C)C)[nH]1 | 54.5 | 57.5 | <1 |
| CC(=O)Nc1c[nH]c(N(C)C)n1 | C=C(O)Nc1cnc(N(C)C)[nH]1 | 120.5 | 121.2 | <1 |
| CC(=O)Nc1c[nH]c(N(C)C)n1 | CC(O)=Nc1c[nH]c(N(C)C)n1 | 25.1 | 29.2 | <1 |
| N#CCc1ccncn1 | N#CC=C1C=CNC=N1 | 44.9 | 44.9 | <1 |
| N#CCc1ccncn1 | N#CC=C1C=CN=CN1 | 33.0 | 34.1 | <1 |
| NC(Br)C(=O)OCC(=O)O | NC(Br)=C(O)OCC(=O)O | 116.0 | 117.6 | <1 |
| NC(Br)C(=O)OCC(=O)O | N=C(Br)C(O)OCC(=O)O | 90.4 | 91.3 | <1 |
| NC(Br)C(=O)OCC(=O)O | N=C(Br)C(O)OC=C(O)O | 183.7 | 182.2 | <1 |
| NC(Br)C(=O)OCC(=O)O | NC(Br)C(=O)OC=C(O)O | 104.1 | 105.9 | <1 |
| COc1ccncc1C(N)=O | COc1ccncc1C(=N)O | 51.5 | 53.1 | <1 |
| CCc1cc(Cc2ccccc2)cc(C=O)n1 | CC=C1C=C(Cc2ccccc2)C=C(C=O)N1 | 72.2 | 71.5 | <1 |
| CC1CC(Cc2ccccc2)C(=O)O1 | CC1CC(Cc2ccccc2)=C(O)O1 | 101.3 | 97.8 | <1 |
| CCCNC(=O)NCCO | CCCNC(O)=NCCO | 63.2 | 64.1 | <1 |
| CCCNC(=O)NCCO | CCCN=C(O)NCCO | 69.5 | 69.6 | <1 |
| CC(=O)c1c[nH]c2cc(C(C)(C)C)ccc12 | CC(O)=C1C=Nc2cc(C(C)(C)C)ccc21 | 65.5 | 66.4 | <1 |
| CC(=O)c1c[nH]c2cc(C(C)(C)C)ccc12 | C=C(O)c1c[nH]c2cc(C(C)(C)C)ccc12 | 58.2 | 60.5 | <1 |
| CC(=O)c1c[nH]c2cc(C(C)(C)C)ccc12 | C=C(O)C1C=Nc2cc(C(C)(C)C)ccc21 | 111.0 | 113.6 | <1 |
| CC(=O)c1c[nH]c2cc(C(C)(C)C)ccc12 | CC(=O)C1C=Nc2cc(C(C)(C)C)ccc21 | 62.1 | 62.7 | <1 |
| CC(=O)CC1NC(=O)C1CCO | CC(O)=CC1N=C(O)C1CCO | 103.8 | 106.7 | <1 |
| CC(=O)CC1NC(=O)C1CCO | C=C(O)CC1NC(O)=C1CCO | 170.2 | 173.0 | <1 |
| CC(=O)CC1NC(=O)C1CCO | CC(O)=CC1NC(O)=C1CCO | 145.3 | 149.6 | <1 |
| CC(=O)CC1NC(=O)C1CCO | CC(O)=CC1NC(=O)C1CCO | 48.3 | 52.3 | <1 |
| NC(=O)CC(=O)CC1CC1 | NC(O)=CC(O)=CC1CC1 | 104.1 | 106.5 | <1 |
| NC(=O)CC(=O)CC1CC1 | NC(=O)CC(O)=CC1CC1 | 33.4 | 33.6 | <1 |
| NC(=O)CC(=O)CC1CC1 | NC(O)=CC(=O)CC1CC1 | 15.6 | 17.3 | <1 |